One bond to hydrogen stretched or pressed: calculated positions (nm) and forces (kJ/mol/nm, ±9); atoms in the order of the SMILES, hydrogens last

molecule,bond,relaxed length (nm),length (nm),"force on H, away from its neighbour (kJ/mol/nm)",energy above the relaxed shape (kJ/mol)
N#C/C=C/C(=O)CC1CC1,C4–H12,0.1081,0.1406,-4602,100.4
Cc1ccc(C[C@@H](O)[C@H](O)C(=O)O)cc1,C1–H18,0.1087,0.0957,6237,35.9
C=C(/C=C\c1ccc(Cl)cc1)Oc1ccccc1,C11–H26,0.1082,0.0995,3749,15.0

**N#C/C=C/C(=O)CC1CC1**

atom,x (nm),y (nm),z (nm),Fx (kJ/mol/nm),Fy (kJ/mol/nm),Fz (kJ/mol/nm)
N1,-0.1635,-0.4930,0.2014,2,-9,3
C2,-0.1218,-0.4113,0.1306,10,12,-24
C3,-0.0704,-0.3115,0.0425,-191,18,338
C4,-0.0810,-0.1807,0.0687,-1791,1239,3341
C5,-0.0250,-0.0808,-0.0275,-77,309,150
O6,0.0294,-0.1164,-0.1296,-45,-87,78
C7,-0.0426,0.0642,0.0106,6,3,-33
C8,0.0236,0.1592,-0.0844,0,11,-4
C9,0.0604,0.2967,-0.0364,1,-33,-4
C10,0.1677,0.1945,-0.0628,13,8,-15
H11,-0.0215,-0.3442,-0.0483,18,51,-24
H12,-0.1439,-0.1351,0.1859,2052,-1518,-3829
H13,-0.0038,0.0775,0.1121,-4,-10,7
H14,-0.1504,0.0827,0.0180,14,-12,6
H15,-0.0083,0.1504,-0.1872,4,3,-4
H16,0.0506,0.3788,-0.1056,-1,12,-11
H17,0.0387,0.3213,0.0665,-4,1,16
H18,0.2302,0.2075,-0.1497,-8,-1,10
H19,0.2172,0.1506,0.0226,2,2,3

**Cc1ccc(C[C@@H](O)[C@H](O)C(=O)O)cc1**

atom,x (nm),y (nm),z (nm),Fx (kJ/mol/nm),Fy (kJ/mol/nm),Fz (kJ/mol/nm)
C1,0.3011,0.2179,0.2903,-2834,4228,-3055
C2,0.1923,0.1589,0.2050,-33,84,-43
C3,0.1384,0.0337,0.2333,23,30,-11
C4,0.0355,-0.0192,0.1557,-3,21,-14
C5,-0.0162,0.0517,0.0474,21,0,26
C6,-0.1219,-0.0083,-0.0410,1,-17,2
C7,-0.0590,-0.0726,-0.1641,-23,-39,1
O8,0.0327,-0.1765,-0.1289,2,4,-8
C9,-0.1614,-0.1377,-0.2569,8,29,4
O10,-0.2427,-0.0386,-0.3128,1,-22,8
C11,-0.2481,-0.2409,-0.1855,-19,1,7
O12,-0.3681,-0.2379,-0.1945,16,-7,-2
O13,-0.1839,-0.3343,-0.1158,18,8,-3
C14,0.0381,0.1772,0.0188,14,-9,15
C15,0.1405,0.2297,0.0964,-45,-16,-36
H16,0.3740,0.2711,0.2294,-53,65,-42
H17,0.2597,0.2890,0.3618,-47,73,-59
H18,0.3469,0.1499,0.3397,2970,-4448,3208
H19,0.1767,-0.0231,0.3171,-3,-12,14
H20,-0.0061,-0.1160,0.1807,-6,-13,3
H21,-0.1918,0.0678,-0.0755,-6,6,3
H22,-0.1784,-0.0837,0.0143,2,10,-9
H23,-0.0068,0.0039,-0.2221,9,23,-14
H24,0.0901,-0.1431,-0.0591,1,-3,9
H25,-0.1057,-0.1911,-0.3348,-1,2,-3
H26,-0.3335,-0.0702,-0.3015,5,3,-2
H27,-0.0895,-0.3099,-0.1120,-22,-3,0
H28,-0.0007,0.2341,-0.0648,1,6,-5
H29,0.1808,0.3274,0.0726,0,-7,6

**C=C(/C=C\c1ccc(Cl)cc1)Oc1ccccc1**

atom,x (nm),y (nm),z (nm),Fx (kJ/mol/nm),Fy (kJ/mol/nm),Fz (kJ/mol/nm)
C1,-0.1578,-0.3430,-0.0810,-15,-3,-25
C2,-0.0845,-0.2399,-0.0376,19,-3,26
C3,-0.0028,-0.2479,0.0837,-21,-25,-19
C4,0.0943,-0.1658,0.1272,2,-8,27
C5,0.1527,-0.0494,0.0587,40,60,-101
C6,0.1990,-0.0573,-0.0728,5,-32,-9
C7,0.2539,0.0536,-0.1357,-23,-1,34
C8,0.2619,0.1736,-0.0665,16,14,-21
Cl9,0.3272,0.3132,-0.1457,2,-1,1
C10,0.2188,0.1838,0.0650,14,-37,-57
C11,0.1656,0.0717,0.1272,1147,-261,-3405
O12,-0.0831,-0.1249,-0.1136,-10,11,12
C13,-0.1269,-0.0081,-0.0557,0,8,-13
C14,-0.2026,-0.0042,0.0607,1,-3,-10
C15,-0.2421,0.1192,0.1116,-12,-18,17
C16,-0.2075,0.2371,0.0469,8,13,-22
C17,-0.1335,0.2313,-0.0710,4,8,-7
C18,-0.0932,0.1091,-0.1227,-6,-2,24
H19,-0.2177,-0.3337,-0.1703,9,0,15
H20,-0.1554,-0.4372,-0.0285,-1,0,4
H21,-0.0287,-0.3319,0.1471,9,13,-10
H22,0.1349,-0.1871,0.2254,-2,-3,2
H23,0.1915,-0.1510,-0.1263,2,12,3
H24,0.2895,0.0477,-0.2375,8,-4,-17
H25,0.2263,0.2780,0.1172,-2,10,7
H26,0.1337,0.0784,0.2212,-1199,259,3543
H27,-0.2304,-0.0958,0.1108,5,1,1
H28,-0.3008,0.1224,0.2023,7,0,-7
H29,-0.2383,0.3324,0.0872,0,3,2
H30,-0.1061,0.3223,-0.1225,-4,-11,6
H31,-0.0346,0.1027,-0.2133,1,0,-5